Conformers (computed, isolated molecules, atoms numbered as in the SMILES, hydrogens last, ±0.1 kcal/mol):

**CC(C)[C@@H](CN)Cc1ccc(C(=O)Oc2cccnn2)nc1F**

conformer  shape                                                                                        ΔE (kcal/mol)
1          C1-C2-C4-C5 -67°; C2-C4-C5-N6 -59°; C4-C5-N6-H34 77°; C2-C4-C7-C8 164°; C4-C7-C8-C9 102°     0.00
2          C1-C2-C4-C5 -71°; C2-C4-C5-N6 -179°; C4-C5-N6-H34 -179°; C2-C4-C7-C8 145°; C4-C7-C8-C9 109°  0.02
3          C1-C2-C4-C5 -75°; C2-C4-C5-N6 -63°; C4-C5-N6-H34 -71°; C2-C4-C7-C8 165°; C4-C7-C8-C9 -77°    0.09
4          C1-C2-C4-C5 71°; C2-C4-C5-N6 -169°; C4-C5-N6-H34 160°; C2-C4-C7-C8 63°; C4-C7-C8-C9 79°      0.35
5          C1-C2-C4-C5 173°; C2-C4-C5-N6 57°; C4-C5-N6-H34 158°; C2-C4-C7-C8 166°; C4-C7-C8-C9 -79°     0.47

**CC(C)[C@@H](CN)N[C@@H]1C[C@H](OC(=O)n2cnnc2)Cc2nnoc21**

conformer  shape                                                                                                                   ΔE (kcal/mol)
1          C1-C2-C4-C5 50°; C2-C4-C5-N6 63°; C4-C5-N6-H35 -88°; C2-C4-N7-C8 158°; C4-N7-C8-C9 -135°                                0.00
2          C1-C2-C4-C5 72°; C2-C4-C5-N6 -175°; C4-C5-N6-H35 76°; C2-C4-N7-C8 71°; C4-N7-C8-C9 41°; hydrogen bond N7-H···N6 2.26 Å  0.02
3          C1-C2-C4-C5 169°; C2-C4-C5-N6 63°; C4-C5-N6-H35 -164°; C2-C4-N7-C8 175°; C4-N7-C8-C9 -69°                               1.14
4          C1-C2-C4-C5 -52°; C2-C4-C5-N6 -157°; C4-C5-N6-H35 70°; C2-C4-N7-C8 173°; C4-N7-C8-C9 -62°                               1.29
5          C1-C2-C4-C5 56°; C2-C4-C5-N6 52°; C4-C5-N6-H35 174°; C2-C4-N7-C8 103°; C4-N7-C8-C9 -164°                                2.04

**CC(C)[C@@H](CN)N[C@H]1C[C@@H](OC(=O)n2cnnc2)Cc2nnoc21**

conformer  shape                                                                                                                     ΔE (kcal/mol)
1          C1-C2-C4-C5 70°; C2-C4-C5-N6 -179°; C4-C5-N6-H35 78°; C2-C4-N7-C8 73°; C4-N7-C8-C9 127°; hydrogen bond N7-H···N6 2.21 Å   0.00
2          C1-C2-C4-C5 50°; C2-C4-C5-N6 58°; C4-C5-N6-H35 -70°; C2-C4-N7-C8 151°; C4-N7-C8-C9 163°                                   2.12
3          C1-C2-C4-C5 -66°; C2-C4-C5-N6 83°; C4-C5-N6-H35 158°; C2-C4-N7-C8 152°; C4-N7-C8-C9 160°; hydrogen bond N7-H···N6 2.24 Å  2.62
4          C1-C2-C4-C5 174°; C2-C4-C5-N6 -172°; C4-C5-N6-H35 62°; C2-C4-N7-C8 97°; C4-N7-C8-C9 84°                                   3.74
5          C1-C2-C4-C5 164°; C2-C4-C5-N6 174°; C4-C5-N6-H35 167°; C2-C4-N7-C8 140°; C4-N7-C8-C9 166°                                 4.69

**CC(C)[C@@](CO)(Oc1nc(NN)ns1)C(N)=O**

conformer  shape                                                                                                                        ΔE (kcal/mol)
1          C1-C2-C4-C5 -54°; C2-C4-C5-O6 -48°; C4-C5-O6-H27 -175°; C2-C4-O7-C8 171°; C4-O7-C8-N9 17°; hydrogen bond N16-H···O6 2.05 Å   0.00
2          C1-C2-C4-C5 46°; C2-C4-C5-O6 167°; C4-C5-O6-H27 -68°; C2-C4-O7-C8 68°; C4-O7-C8-N9 -2°; hydrogen bond N16-H···O6 2.15 Å      0.45
3          C1-C2-C4-C5 55°; C2-C4-C5-O6 55°; C4-C5-O6-H27 167°; C2-C4-O7-C8 -174°; C4-O7-C8-N9 -11°                                     1.01
4          C1-C2-C4-C5 46°; C2-C4-C5-O6 167°; C4-C5-O6-H27 -68°; C2-C4-O7-C8 69°; C4-O7-C8-N9 -2°; hydrogen bond N16-H···O6 2.12 Å      1.46
5          C1-C2-C4-C5 -158°; C2-C4-C5-O6 -177°; C4-C5-O6-H27 63°; C2-C4-O7-C8 179°; C4-O7-C8-N9 -41°; hydrogen bond O6-H···O17 2.20 Å  1.69

**CC(C)[C@@](CO)(c1nnc(N)o1)S(=O)(=O)N(CO)c1nnns1**

conformer  shape                                                                                                                                                             ΔE (kcal/mol)
1          C1-C2-C4-C5 -79°; C2-C4-C5-O6 172°; C4-C5-O6-H33 -66°; C2-C4-C7-N8 -107°; N9-C10-N11-H34 16°; hydrogen bond O6-H···N8 2.06 Å; hydrogen bond O18-H···N20 2.29 Å    0.00
2          C1-C2-C4-C5 -52°; C2-C4-C5-O6 -49°; C4-C5-O6-H33 -62°; C2-C4-C7-N8 -144°; N9-C10-N11-H34 -17°; hydrogen bond O6-H···O15 2.08 Å; hydrogen bond O18-H···N20 2.22 Å  1.89
3          C1-C2-C4-C5 42°; C2-C4-C5-O6 168°; C4-C5-O6-H33 59°; C2-C4-C7-N8 83°; N9-C10-N11-H34 17°; hydrogen bond O6-H···O14 2.12 Å                                         6.36
4          C1-C2-C4-C5 63°; C2-C4-C5-O6 168°; C4-C5-O6-H33 -60°; C2-C4-C7-N8 24°; N9-C10-N11-H34 14°; hydrogen bond O18-H···O6 1.85 Å                                        7.17
5          C1-C2-C4-C5 68°; C2-C4-C5-O6 -54°; C4-C5-O6-H33 -63°; C2-C4-C7-N8 21°; N9-C10-N11-H34 147°                                                                        7.96

**CC(C)[C@@H](CO)[C@@H]1CC[C@@H]2CCSC[C@@H]2C1**

conformer  shape                                                                   ΔE (kcal/mol)
1          C1-C2-C4-C5 53°; C2-C4-C5-O6 59°; C4-C5-O6-H27 -175°; C2-C4-C7-C8 -52°  0.00
2          C1-C2-C4-C5 -74°; C2-C4-C5-O6 74°; C4-C5-O6-H27 177°; C2-C4-C7-C8 176°  0.18
3          C1-C2-C4-C5 -78°; C2-C4-C5-O6 70°; C4-C5-O6-H27 176°; C2-C4-C7-C8 176°  0.62
4          C1-C2-C4-C5 47°; C2-C4-C5-O6 60°; C4-C5-O6-H27 -179°; C2-C4-C7-C8 91°   0.72
5          C1-C2-C4-C5 55°; C2-C4-C5-O6 -96°; C4-C5-O6-H27 59°; C2-C4-C7-C8 -63°   1.12